**Bonds broken and formed, computed (gas phase, 298.15 K, bond dissociation enthalpies in kcal/mol, machine-learned potential, ±0.5 kcal/mol)**

C#CC1CC(N(C)C)CO1 + CCl (chloromethane) → CN(C)C (trimethylamine) + C#CC1CC(Cl)CO1; broken N-C in C#CC1CC(N(C)C)CO1 77.6, C-Cl in CCl (chloromethane) 83.6; formed N-C in CN(C)C (trimethylamine) 78.8, C-Cl in C#CC1CC(Cl)CO1 82.4; ΔH 161.2 - 161.2 = 0.0 kcal/mol